## Conformers, calculated (gas phase, atoms numbered as in the SMILES, hydrogens last, ±0.1 kcal/mol)

### C#CCCOC(=O)/C=C\c1ccc([N+](=O)[O-])cc1

| conformer | shape | ΔE (kcal/mol) |
| --- | --- | --- |
| 1 | C2-C3-C4-O5 70°; C3-C4-O5-C6 84°; C4-O5-C6-O7 -3°; O5-C6-C8-C9 33°; C8-C9-C10-C11 -134° | 0.00 |
| 2 | C2-C3-C4-O5 176°; C3-C4-O5-C6 81°; C4-O5-C6-O7 -1°; O5-C6-C8-C9 177°; C8-C9-C10-C11 39° | 0.09 |
| 3 | C2-C3-C4-O5 -180°; C3-C4-O5-C6 180°; C4-O5-C6-O7 0°; O5-C6-C8-C9 177°; C8-C9-C10-C11 -145° | 0.31 |
| 4 | C2-C3-C4-O5 68°; C3-C4-O5-C6 91°; C4-O5-C6-O7 1°; O5-C6-C8-C9 58°; C8-C9-C10-C11 -131° | 0.36 |
| 5 | C2-C3-C4-O5 -179°; C3-C4-O5-C6 174°; C4-O5-C6-O7 5°; O5-C6-C8-C9 34°; C8-C9-C10-C11 46° | 0.68 |

### O=C1CC[C@@H](C2CC2)C[C@@H]1Cc1ccccc1

| conformer | shape | ΔE (kcal/mol) |
| --- | --- | --- |
| 1 | C4-C5-C6-C7 -85°; C9-C10-C11-C12 61°; C10-C11-C12-C13 70° | 0.00 |
| 2 | C4-C5-C6-C7 -83°; C9-C10-C11-C12 162°; C10-C11-C12-C13 97° | 0.41 |
| 3 | C4-C5-C6-C7 -85°; C9-C10-C11-C12 159°; C10-C11-C12-C13 -87° | 0.44 |
| 4 | C4-C5-C6-C7 -85°; C9-C10-C11-C12 -48°; C10-C11-C12-C13 95° | 0.79 |
| 5 | C4-C5-C6-C7 -85°; C9-C10-C11-C12 -59°; C10-C11-C12-C13 -84° | 1.16 |

### O=[N+]([O-])/N=C/C=C/C(F)F

| conformer | shape | ΔE (kcal/mol) |
| --- | --- | --- |
| 1 | O1-N2-N4-C5 36°; N4-C5-C6-C7 -179°; C6-C7-C8-F9 121° | 0.00 |
| 2 | O1-N2-N4-C5 40°; N4-C5-C6-C7 -12°; C6-C7-C8-F9 125° | 2.37 |

### O=[N+]([O-])/N=C/C=C\C(F)F

| conformer | shape | ΔE (kcal/mol) |
| --- | --- | --- |
| 1 | O1-N2-N4-C5 42°; N4-C5-C6-C7 -178°; C6-C7-C8-F9 141° | 0.00 |
| 2 | O1-N2-N4-C5 -141°; N4-C5-C6-C7 -22°; C6-C7-C8-F9 -140° | 1.27 |
| 3 | O1-N2-N4-C5 150°; N4-C5-C6-C7 -58°; C6-C7-C8-F9 96° | 6.14 |